Computed conformers of NCc1ncccc1C=O (isolated molecules, atoms numbered as in the SMILES, hydrogens last, from a machine-learned potential, ±0.1 kcal/mol)

conformer,shape,energy above the lowest (kcal/mol)
1,H11-N1-C2-C3 51°; N1-C2-C3-N4 -103°; C7-C8-C9-O10 171°,0.00
2,H11-N1-C2-C3 180°; N1-C2-C3-N4 -113°; C7-C8-C9-O10 2°,0.11
3,H11-N1-C2-C3 57°; N1-C2-C3-N4 1°; C7-C8-C9-O10 180°,0.56
4,H11-N1-C2-C3 -88°; N1-C2-C3-N4 -110°; C7-C8-C9-O10 178°; hydrogen bond N1-H···O10 2.22 Å,1.06
5,H11-N1-C2-C3 -60°; N1-C2-C3-N4 -88°; C7-C8-C9-O10 -1°,1.09